Heats of reaction, calculated (gas phase, 298.15 K, ±0.03 eV)

reaction: type, ΔH (eV)
COC(CS(C)=O)=NCc1ccc(N)cc1 + [H][H] ⇌ COC(CS(C)=O)NCc1ccc(N)cc1: hydrogenation of the C=N bond, -0.560
COC(CS(C)=O)=NCc1ccc(N)cc1 + C ⇌ CCS(C)=O + COC=NCc1ccc(N)cc1: exchange of groups with methane, 0.287
COC(CS(C)=O)=NCc1ccc(N)cc1 + ClCl ⇌ CS(=O)CC(=NCc1ccc(N)cc1)OCCl + Cl: chlorination of a saturated carbon, -1.307
COC(CS(C)=O)=NCc1ccc(N)cc1 + ClCl ⇌ COC(CS(=O)CCl)=NCc1ccc(N)cc1 + Cl: chlorination of a saturated carbon, -1.037
C1CSC2NCCC2CN1 + ClCl ⇌ ClC1CSC2NCCC2CN1 + Cl: chlorination of a saturated carbon, -1.465
C1CSC2NCCC2CN1 + OO ⇌ O=S1CCNCC2CCNC21 + O: oxidation of the sulfur atom with hydrogen peroxide, -2.223
C1CSC2NCCC2CN1 + ClCl ⇌ ClC12CCNC1SCCNC2 + Cl: chlorination of a saturated carbon, -1.503
CC(C)c1cc(C#N)ccn1 + O[N+](=O)[O-] ⇌ CC(C)c1nccc(C#N)c1[N+](=O)[O-] + O: nitration of the aromatic ring with nitric acid, -0.895
CC(C)c1cc(C#N)ccn1 + O[N+](=O)[O-] ⇌ CC(C)c1cc(C#N)cc([N+](=O)[O-])n1 + O: nitration of the aromatic ring with nitric acid, -1.173
CC(C)c1cc(C#N)ccn1 + ClCl ⇌ CC(CCl)c1cc(C#N)ccn1 + Cl: chlorination of a saturated carbon, -1.253
CC(C)c1cc(C#N)ccn1 + ClCl ⇌ CC(C)(Cl)c1cc(C#N)ccn1 + Cl: chlorination of a saturated carbon, -1.310